Bond strengths, calculated (isolated molecules, 298.15 K, machine-learned potential, ±0.02 eV):

C=C(C)C1OC1C(=O)OC

bond: radicals formed; bond dissociation enthalpy (eV)
- C-O: C=C(C)C1OC1C([O])=O + methyl radical ([CH3]); 3.851
- C-H: [CH2]C(=C)C1OC1C(=O)OC + hydrogen atom ([H]); 3.913
- C-H: C=C(C)[C]1OC1C(=O)OC + hydrogen atom ([H]); 4.174
- C-C: C=C(C)C1[CH]O1 + CO[C]=O; 4.231
- C-H: [CH2]OC(=O)C1OC1C(=C)C + hydrogen atom ([H]); 4.317
- C-O: C=C(C)C1OC1[C]=O + methoxy radical (C[O]); 4.377
- C-C: C=[C]C1OC1C(=O)OC + methyl radical ([CH3]); 4.383
- C-H: C=C(C)C1O[C]1C(=O)OC + hydrogen atom ([H]); 4.400
- C-C: C=[C]C + COC(=O)C1[CH]O1; 4.584
- C-H: [CH]=C(C)C1OC1C(=O)OC + hydrogen atom ([H]); 4.929

C=CCC1OC1Br

- C-Br: C=CCC1[CH]O1 + bromine atom ([Br]); 3.228
- C-C: allyl radical ([CH2]C=C) + BrC1[CH]O1; 3.567
- C-H: C=C[CH]C1OC1Br + hydrogen atom ([H]); 3.675
- C-C: vinyl radical ([CH]=C) + [CH2]C1OC1Br; 4.239
- C-H: C=CCC1O[C]1Br + hydrogen atom ([H]); 4.381
- C-H: C=CC[C]1OC1Br + hydrogen atom ([H]); 4.457
- C-H: C=[C]CC1OC1Br + hydrogen atom ([H]); 4.719
- C-H: [CH]=CCC1OC1Br + hydrogen atom ([H]); 4.823

C=CCC1OC1C

- C-C: allyl radical ([CH2]C=C) + CC1[CH]O1; 3.526
- C-H: C=C[CH]C1OC1C + hydrogen atom ([H]); 3.678
- C-C: C=CCC1[CH]O1 + methyl radical ([CH3]); 4.191
- C-C: vinyl radical ([CH]=C) + [CH2]C1OC1C; 4.250
- C-H: [CH2]C1OC1CC=C + hydrogen atom ([H]); 4.316
- C-H: C=CCC1O[C]1C + hydrogen atom ([H]); 4.430
- C-H: C=CC[C]1OC1C + hydrogen atom ([H]); 4.432
- C-H: C=[C]CC1OC1C + hydrogen atom ([H]); 4.693
- C-H: [CH]=CCC1OC1C + hydrogen atom ([H]); 4.817

C=CCC1OC1CC

- C-C: allyl radical ([CH2]C=C) + CCC1[CH]O1; 3.527
- C-H: C=C[CH]C1OC1CC + hydrogen atom ([H]); 3.679
- C-C: [CH2]C1OC1CC=C + methyl radical ([CH3]); 3.797
- C-C: C=CCC1[CH]O1 + ethyl radical ([CH2]C); 4.152
- C-H: C=CCC1OC1[CH]C + hydrogen atom ([H]); 4.195
- C-C: vinyl radical ([CH]=C) + [CH2]C1OC1CC; 4.253
- C-H: [CH2]CC1OC1CC=C + hydrogen atom ([H]); 4.413
- C-H: C=CC[C]1OC1CC + hydrogen atom ([H]); 4.430
- C-H: C=CCC1O[C]1CC + hydrogen atom ([H]); 4.437
- C-H: C=[C]CC1OC1CC + hydrogen atom ([H]); 4.692
- C-H: [CH]=CCC1OC1CC + hydrogen atom ([H]); 4.818

C=CCC1OC1c1ccncc1

- C-C: allyl radical ([CH2]C=C) + [CH]1OC1c1ccncc1; 3.550
- C-H: C=C[CH]C1OC1c1ccncc1 + hydrogen atom ([H]); 3.674
- C-H: C=CCC1O[C]1c1ccncc1 + hydrogen atom ([H]); 4.182
- C-C: vinyl radical ([CH]=C) + [CH2]C1OC1c1ccncc1; 4.246
- C-H: C=CC[C]1OC1c1ccncc1 + hydrogen atom ([H]); 4.452
- C-H: C=CCC1OC1c1c[c]ncc1 + hydrogen atom ([H]); 4.657
- C-H: C=[C]CC1OC1c1ccncc1 + hydrogen atom ([H]); 4.717
- C-C: C=CCC1[CH]O1 + [c]1ccncc1; 4.742
- C-H: [CH]=CCC1OC1c1ccncc1 + hydrogen atom ([H]); 4.819
- C-H: C=CCC1OC1c1[c]cncc1 + hydrogen atom ([H]); 4.919

CC(=O)C1OC1C#N

- C-C: acetyl radical (C[C]=O) + N#CC1[CH]O1; 3.803
- C-C: methyl radical ([CH3]) + N#CC1OC1[C]=O; 3.804
- C-H: [CH2]C(=O)C1OC1C#N + hydrogen atom ([H]); 4.139
- C-H: CC(=O)C1O[C]1C#N + hydrogen atom ([H]); 4.328
- C-H: CC(=O)[C]1OC1C#N + hydrogen atom ([H]); 4.343
- C-C: CC(=O)C1[CH]O1 + [C]#N; 5.169

CC(=O)C1OC1C(=O)O

- C-C: methyl radical ([CH3]) + O=[C]C1OC1C(=O)O; 3.787
- C-C: acetyl radical (C[C]=O) + O=C(O)C1[CH]O1; 3.819
- C-C: CC(=O)C1[CH]O1 + O=[C]O; 4.086
- C-H: [CH2]C(=O)C1OC1C(=O)O + hydrogen atom ([H]); 4.153
- C-H: CC(=O)[C]1OC1C(=O)O + hydrogen atom ([H]); 4.299
- C-H: CC(=O)C1O[C]1C(=O)O + hydrogen atom ([H]); 4.405
- C-O: CC(=O)C1OC1[C]=O + hydroxyl radical ([OH]); 4.743
- O-H: CC(=O)C1OC1C([O])=O + hydrogen atom ([H]); 4.823

CC(=O)C1OC1C(F)(F)F

- C-C: methyl radical ([CH3]) + O=[C]C1OC1C(F)(F)F; 3.794
- C-C: acetyl radical (C[C]=O) + FC(F)(F)C1[CH]O1; 3.828
- C-H: [CH2]C(=O)C1OC1C(F)(F)F + hydrogen atom ([H]); 4.149
- C-H: CC(=O)[C]1OC1C(F)(F)F + hydrogen atom ([H]); 4.341
- C-C: CC(=O)C1[CH]O1 + F[C](F)F; 4.365
- C-H: CC(=O)C1O[C]1C(F)(F)F + hydrogen atom ([H]); 4.573
- C-F: CC(=O)C1OC1[C](F)F + fluorine atom ([F]); 5.481